## Calculated conformers (isolated molecules, atoms numbered as in the SMILES, hydrogens last, ±0.1 kcal/mol)

### CN[C@@H]1[C@@H](/C=N\O)[C@@]23OCC[C@@H]2CS[C@@H](O)[C@@H]3N1C=O

| conformer | shape | energy above the lowest (kcal/mol) |
| --- | --- | --- |
| 1 | C1-N2-C3-C4 -72°; C3-C4-C5-N6 -150°; C5-N6-O7-H28 177°; S14-C15-O16-H37 -178°; C17-N18-C19-O20 -4°; hydrogen bond N2-H···O9 2.21 Å; hydrogen bond O16-H···O20 1.80 Å | 0.00 |
| 2 | C1-N2-C3-C4 179°; C3-C4-C5-N6 34°; C5-N6-O7-H28 179°; S14-C15-O16-H37 167°; C17-N18-C19-O20 -17°; hydrogen bond N2-H···O9 2.19 Å; hydrogen bond O16-H···O20 1.78 Å | 1.87 |
| 3 | C1-N2-C3-C4 -72°; C3-C4-C5-N6 34°; C5-N6-O7-H28 179°; S14-C15-O16-H37 179°; C17-N18-C19-O20 -9°; hydrogen bond O16-H···O20 1.78 Å | 3.17 |

### CN[C@@H]1[C@@H](/C=N\O)[C@@]23OCC[C@@H]2CS[C@H](O)[C@@H]3N1C=O

| conformer | shape | energy above the lowest (kcal/mol) |
| --- | --- | --- |
| 1 | C1-N2-C3-C4 174°; C3-C4-C5-N6 -152°; C5-N6-O7-H28 176°; S14-C15-O16-H37 -66°; C17-N18-C19-O20 -9°; hydrogen bond N2-H···O9 2.15 Å; hydrogen bond O16-H···O9 1.95 Å | 0.00 |
| 2 | C1-N2-C3-C4 179°; C3-C4-C5-N6 36°; C5-N6-O7-H28 179°; S14-C15-O16-H37 -69°; C17-N18-C19-O20 -14°; hydrogen bond N2-H···O9 2.27 Å; hydrogen bond O16-H···O9 1.94 Å | 3.01 |
| 3 | C1-N2-C3-C4 -77°; C3-C4-C5-N6 -151°; C5-N6-O7-H28 176°; S14-C15-O16-H37 -75°; C17-N18-C19-O20 -180°; hydrogen bond O16-H···O9 1.92 Å | 4.98 |
| 4 | C1-N2-C3-C4 -79°; C3-C4-C5-N6 -151°; C5-N6-O7-H28 176°; S14-C15-O16-H37 -71°; C17-N18-C19-O20 -9°; hydrogen bond O16-H···O9 1.91 Å | 5.55 |